# Geometry and vibrations (computed, isolated molecules, Å, at the energy minimum)

## O=[N+]([O-])[C@@H]1OC[C@@](F)(Cl)[C@@H]1Cc1cn[nH]c1, C8H9ClFN3O3

Frequencies (harmonic, cm-1): 29, 41, 68, 78, 89, 118, 164, 175, 208, 273, 323, 328, 340, 370, 444, 481, 491, 536, 549, 633, 662, 694, 695, 738, 789, 814, 842, 878, 891, 895, 947, 954, 981, 1005, 1018, 1067, 1075, 1115, 1147, 1164, 1171, 1198, 1222, 1251, 1258, 1289, 1316, 1333, 1337, 1357, 1388, 1397, 1403, 1411, 1434, 1493, 1504, 1506, 1619, 1627, 3057, 3074, 3093, 3119, 3156, 3162, 3241, 3279, 3689
Zero-point energy: 481 kJ/mol
Entropy at 298.15 K (vibrations below 60 cm^-1 counted as 60): 501.1 J/(mol K)
Rotational constants (GHz): 0.701, 0.368, 0.277

25
C8H9ClFN3O3
N 1.555 0.675 -1.534
H 1.845 -0.667 0.030
F -1.263 -0.049 -2.537
H -2.023 0.520 0.101
H -0.057 -3.015 -2.346
H -1.851 -0.421 2.798
C -0.316 -0.618 -0.438
C 0.480 1.716 2.027
H 0.282 -1.629 -3.429
C -0.940 0.647 0.139
N 0.488 1.575 3.370
Cl -2.437 -2.022 -1.460
C 0.151 -1.952 -2.399
O 1.348 -1.700 -1.649
C -0.943 -1.112 -1.738
N -0.433 0.709 3.821
C -1.045 0.289 2.719
C 1.166 -0.622 -0.815
O 1.817 1.623 -0.808
O 1.560 0.680 -2.748
H -0.413 -1.429 0.285
H 1.164 2.368 1.514
C -0.516 0.888 1.554
H 1.083 2.039 4.030
H -0.702 1.505 -0.486

## O=[N+]([O-])[C@@H]1OC[C@](F)(Cl)[C@@H]1Cc1cn[nH]c1, C8H9ClFN3O3

Frequencies (harmonic, cm-1): 27, 28, 73, 77, 86, 142, 157, 165, 243, 278, 314, 328, 344, 378, 439, 486, 501, 539, 552, 622, 662, 693, 698, 737, 764, 808, 836, 870, 879, 898, 948, 955, 986, 1014, 1033, 1068, 1088, 1133, 1134, 1152, 1168, 1199, 1223, 1250, 1251, 1294, 1317, 1333, 1336, 1357, 1387, 1396, 1404, 1411, 1433, 1492, 1504, 1508, 1617, 1624, 3056, 3062, 3100, 3113, 3160, 3166, 3242, 3279, 3687
Zero-point energy: 482 kJ/mol
Entropy at 298.15 K (vibrations below 60 cm^-1 counted as 60): 498.6 J/(mol K)
Rotational constants (GHz): 0.767, 0.345, 0.292

25
C8H9ClFN3O3
C -2.049 1.727 0.014
C -0.868 1.499 0.689
C -0.266 0.195 1.114
N -0.945 -1.781 -1.024
H -0.085 -0.114 -1.926
O -2.036 -1.230 -1.017
H 3.129 -2.076 -0.947
H -2.799 1.049 -0.351
C 1.738 -1.400 0.564
H -1.040 -0.553 1.280
H -2.881 3.576 -0.593
C 0.759 -0.313 0.106
O 1.317 -1.574 -1.764
N -1.104 3.739 0.368
C -0.327 2.790 0.879
H 0.589 3.064 1.376
F 2.863 -0.808 1.076
H 1.407 0.521 -0.177
C 0.267 -0.867 -1.229
C 2.074 -2.184 -0.711
H 1.799 -3.230 -0.620
H 0.248 0.327 2.067
Cl 1.096 -2.453 1.833
O -0.743 -2.967 -0.853
N -2.141 3.064 -0.152

## O=[N+]([O-])[C@@H]1OC[C@](F)(Cl)[C@H]1Cc1cn[nH]c1, C8H9ClFN3O3

Frequencies (harmonic, cm-1): 19, 30, 49, 60, 69, 140, 162, 169, 246, 253, 314, 328, 332, 354, 407, 472, 475, 534, 552, 650, 690, 700, 722, 741, 760, 811, 865, 875, 887, 924, 949, 967, 988, 998, 1015, 1063, 1075, 1105, 1134, 1166, 1182, 1190, 1225, 1249, 1265, 1295, 1309, 1332, 1342, 1368, 1384, 1394, 1401, 1402, 1433, 1496, 1505, 1506, 1620, 1624, 3055, 3082, 3091, 3110, 3139, 3165, 3243, 3261, 3689
Zero-point energy: 481 kJ/mol
Entropy at 298.15 K (vibrations below 60 cm^-1 counted as 60): 505.2 J/(mol K)
Rotational constants (GHz): 0.736, 0.354, 0.289

25
C8H9ClFN3O3
Cl 3.206 0.507 1.598
H 1.368 -1.062 3.641
H -1.128 -1.255 0.668
C -0.600 -0.473 1.205
C -0.076 1.329 -2.389
O -1.291 1.624 1.975
N -1.818 0.366 -3.074
N -1.588 0.685 1.255
N -1.145 1.523 -3.152
O -0.324 -0.883 2.503
C -1.211 -0.551 -2.289
O -2.592 0.591 0.572
F 2.090 -1.764 1.338
H 1.954 -0.251 -1.164
H 0.650 2.118 -2.282
C -0.057 0.038 -1.818
C 1.736 -0.464 1.585
C 0.943 -0.526 -0.861
H 0.905 0.627 3.244
C 0.963 -0.399 2.884
H -2.688 0.275 -3.562
H 0.897 -1.614 -0.856
C 0.711 -0.002 0.553
H 0.728 1.087 0.555
H -1.634 -1.527 -2.127

## O=[N+]([O-])[C@@H]1OCO[C@@]1(Cl)/C=N/[C@@]12CCCC[C@@H]1CCCCCO2, C15H23ClN2O5

Frequencies (harmonic, cm-1): 15, 28, 46, 66, 84, 100, 116, 138, 144, 158, 167, 185, 208, 238, 251, 280, 289, 298, 311, 333, 344, 370, 379, 381, 407, 425, 464, 474, 491, 494, 536, 551, 574, 605, 686, 694, 742, 750, 756, 779, 785, 807, 816, 854, 881, 903, 908, 923, 944, 947, 954, 978, 979, 998, 1004, 1013, 1020, 1047, 1065, 1067, 1092, 1097, 1107, 1118, 1128, 1138, 1158, 1166, 1176, 1198, 1204, 1214, 1215, 1238, 1259, 1262, 1282, 1296, 1300, 1307, 1326, 1336, 1345, 1349, 1354, 1357, 1370, 1381, 1383, 1390, 1394, 1398, 1400, 1407, 1416, 1423, 1426, 1476, 1485, 1488, 1492, 1494, 1499, 1506, 1507, 1513, 1546, 1635, 1720, 3021, 3025, 3027, 3029, 3030, 3035, 3040, 3046, 3048, 3051, 3059, 3062, 3074, 3076, 3077, 3081, 3083, 3088, 3095, 3099, 3103, 3167, 3182
Zero-point energy: 1015 kJ/mol
Entropy at 298.15 K (vibrations below 60 cm^-1 counted as 60): 620.7 J/(mol K)
Rotational constants (GHz): 0.397, 0.158, 0.143

46
C15H23ClN2O5
O 1.218 -4.918 -2.369
H -2.425 -0.525 2.232
C 1.375 -1.681 -2.328
H -0.585 2.593 1.644
C -0.022 1.637 3.472
H -3.388 1.360 -1.508
H 3.194 2.071 2.270
C -0.757 0.462 1.313
N 0.039 -0.396 -0.805
H -0.013 -0.216 1.737
H 1.996 1.530 4.151
O 0.627 -4.105 -0.439
C -3.143 0.430 0.430
H 0.713 -2.232 -5.360
O -0.059 -2.981 -3.621
H 2.832 1.689 0.075
C 1.042 -0.428 -1.570
H -1.916 1.857 2.500
C 2.122 2.029 2.066
H 1.829 -3.289 -4.402
C -1.344 1.575 -0.883
H -0.440 0.898 4.160
O 1.498 -1.381 -3.679
H 1.573 0.226 3.083
C 1.451 1.302 3.234
C 1.048 -2.527 -4.373
H -3.415 1.352 0.951
H 2.052 0.285 0.793
C -0.258 0.848 -0.091
C 1.991 1.372 0.693
C -0.875 1.707 2.209
H -0.942 1.796 -1.873
H -0.589 -2.459 -1.711
C -2.074 -0.319 1.219
H 1.724 0.406 -1.736
H -0.089 2.602 3.980
N 0.748 -4.058 -1.650
Cl 2.955 -2.265 -1.679
H -1.523 2.529 -0.384
H 1.783 3.066 1.996
H -2.472 -0.138 -1.535
H -4.049 -0.174 0.368
C -2.640 0.779 -0.966
C 0.265 -2.774 -2.300
O 0.832 1.749 -0.056
H -1.884 -1.282 0.742

## O=[N+]([O-])[C@@H]1OCO[C@@]1(Cl)/C=N/[C@@]12CCCC[C@H]1CCCCCO2, C15H23ClN2O5

Frequencies (harmonic, cm-1): 15, 28, 44, 70, 80, 98, 105, 123, 150, 168, 176, 193, 218, 235, 248, 263, 285, 301, 309, 333, 348, 352, 376, 394, 415, 432, 440, 475, 482, 499, 512, 530, 590, 608, 640, 686, 729, 756, 776, 781, 795, 810, 820, 871, 877, 882, 912, 926, 942, 954, 965, 970, 978, 994, 1008, 1016, 1026, 1066, 1070, 1077, 1091, 1102, 1114, 1123, 1132, 1137, 1161, 1166, 1176, 1196, 1207, 1215, 1218, 1234, 1259, 1263, 1271, 1298, 1300, 1314, 1322, 1326, 1329, 1351, 1356, 1370, 1371, 1376, 1390, 1392, 1394, 1397, 1401, 1405, 1409, 1418, 1423, 1479, 1483, 1486, 1491, 1495, 1499, 1502, 1506, 1521, 1546, 1634, 1722, 3014, 3016, 3016, 3023, 3027, 3033, 3035, 3040, 3042, 3042, 3059, 3060, 3068, 3072, 3076, 3081, 3084, 3086, 3090, 3094, 3135, 3168, 3181
Zero-point energy: 1014 kJ/mol
Entropy at 298.15 K (vibrations below 60 cm^-1 counted as 60): 621.5 J/(mol K)
Rotational constants (GHz): 0.382, 0.172, 0.156

46
C15H23ClN2O5
H 0.145 3.581 1.998
C -0.449 0.353 0.830
H -2.430 0.864 0.249
O 4.446 -0.190 -3.086
H 1.054 2.760 0.738
C -3.247 -1.809 -0.052
H 0.516 1.155 2.553
H -0.691 -0.328 -1.946
C 3.361 0.136 -1.030
N 3.440 0.221 -2.543
O -0.802 -0.848 1.501
H 0.990 -1.853 0.699
H -2.377 0.111 -2.057
O 4.618 0.096 -0.470
H 2.801 1.013 -0.724
C 2.669 -1.176 -0.554
H -1.889 2.371 -1.586
C -2.036 -1.713 -0.994
O 2.458 0.697 -3.087
N 0.823 0.157 0.167
O 3.615 -1.749 0.287
C -1.467 0.745 -0.258
H -1.958 -1.174 3.142
C -2.096 -0.944 2.084
C -2.900 -2.042 1.417
H 5.569 -1.306 0.674
C 4.865 -1.258 -0.148
H -3.820 -2.174 1.992
H -1.938 3.343 0.688
H -3.866 -0.911 -0.148
Cl 2.290 -2.301 -1.914
H -2.336 -2.975 1.506
H -0.718 4.145 -0.288
H 5.208 -1.803 -1.029
C -0.975 3.197 0.187
C 1.381 -0.975 0.192
H -1.195 -2.248 -0.553
H -2.628 0.007 2.027
C -1.113 2.106 -0.866
C 0.077 2.819 1.220
C -1.621 -0.289 -1.374
H -0.178 2.011 -1.423
H -2.270 -2.229 -1.927
H -1.189 1.569 2.422
C -0.260 1.476 1.855
H -3.878 -2.640 -0.370

## O=[N+]([O-])[C@@H]1OS[C@@H]2CCC[C@H](F)[C@H](C(F)(F)F)[C@@H]12, C9H11F4NO3S

Frequencies (harmonic, cm-1): 33, 42, 58, 70, 118, 138, 165, 174, 208, 225, 248, 285, 299, 313, 327, 339, 378, 401, 432, 482, 501, 515, 542, 575, 602, 668, 710, 742, 757, 792, 807, 827, 864, 872, 918, 938, 956, 984, 1030, 1067, 1079, 1091, 1098, 1128, 1130, 1160, 1166, 1199, 1204, 1235, 1258, 1271, 1277, 1295, 1322, 1344, 1350, 1358, 1366, 1380, 1387, 1392, 1398, 1402, 1421, 1437, 1493, 1498, 1505, 1622, 3030, 3033, 3039, 3053, 3063, 3067, 3080, 3090, 3093, 3120, 3154
Zero-point energy: 559 kJ/mol
Entropy at 298.15 K (vibrations below 60 cm^-1 counted as 60): 530.8 J/(mol K)
Rotational constants (GHz): 0.510, 0.371, 0.253

29
C9H11F4NO3S
O -1.584 0.604 -2.573
C -1.130 -0.541 -1.911
H 0.731 -0.523 -0.867
F -0.636 -2.835 -0.531
H 2.302 2.168 1.599
C -0.280 -0.156 -0.688
H 1.353 0.438 2.970
F -0.639 -0.809 2.968
C 1.088 0.429 1.913
H -1.038 1.805 -0.097
H -1.004 0.867 1.967
H 1.928 1.396 -0.682
H 1.215 2.984 -0.458
N -0.336 -1.371 -2.923
H -1.919 -0.756 0.594
F 0.822 -2.448 1.002
C -0.827 -0.777 0.609
H -2.000 -1.154 -1.700
H 1.741 -0.295 1.427
O -1.010 -2.072 -3.656
C -0.205 1.386 -0.666
C -0.368 -0.014 1.861
C 1.298 1.829 1.342
C 1.128 1.934 -0.169
O 0.876 -1.241 -2.971
C -0.458 -2.256 0.672
S -0.445 1.827 -2.395
H 0.604 2.516 1.832
F -1.210 -2.932 1.532